## Computed enthalpies of isomers (isolated molecules, 298.15 K)

### C7H9BrF3NO4 (±0.011 eV)

isomer	enthalpy above the lowest of these (eV)
COC(=O)[C@]1(Br)[C@H](N)OC[C@@H]1OC(F)(F)F	0.065
COC(=O)[C@@]1(Br)[C@H](OC(F)(F)F)CO[C@H]1N	0.033
COC(=O)[C@]1(Br)[C@@H](N)OC[C@H]1OC(F)(F)F	0.005
COC(=O)[C@]1(Br)[C@H](OC(F)(F)F)CO[C@H]1N	0.000

### C9H14O2 (±0.009 eV)

isomer	enthalpy above the lowest of these (eV)
C=CCC/C(O)=C\CC(C)=O	0.156
C=CCC/C(O)=C/CC(C)=O	0.000

### C12H11Cl (±0.02 eV)

isomer	enthalpy above the lowest of these (eV)
C=CCC=C=Cc1ccc(Cl)cc1	0.348
C=C(C)C=C=Cc1ccc(Cl)cc1	0.027
CC#C/C(C)=C\c1ccc(Cl)cc1	0.013
CC#C/C=C(\C)c1ccc(Cl)cc1	0.000

### C5H5FO2 (±0.016 eV)

isomer	enthalpy above the lowest of these (eV)
CC(=O)O[C@H]1C=C1F	2.157
COc1cocc1F	1.455
O=C(O)CC1=C[C@H]1F	1.381
CC(=O)CC(F)=C=O	1.293
COc1ccc(F)o1	1.086
O=C(O)CC=C=CF	1.045
O=C(O)CC#CCF	1.036
O=C=C(CF)CC=O	1.010
OCc1ccc(F)o1	0.707
O=C(O)C1=C[C@H](F)C1	0.613
O=C(O)/C=C/C=C/F	0.114
C=CC(=O)CC(=O)F	0.000

### C9H14BNO2 (±0.01 eV)

isomer	enthalpy above the lowest of these (eV)
C=C[C@H](CC#N)C[C@@H](C=C)B(O)O	0.048
C=C[C@H](CC#N)C[C@H](C=C)B(O)O	0.000

### C11H20O3S (±0.011 eV)

isomer	enthalpy above the lowest of these (eV)
CO[C@]12CC[C@@H](CCO)C[C@H]1OCSC2	0.175
CO[C@]12CC[C@@H](CCO)C[C@@H]1OCSC2	0.115
CO[C@]12CC[C@H](CCO)C[C@@H]1OCSC2	0.020
CO[C@]12CC[C@H](CCO)C[C@H]1OCSC2	0.000

### C8H11BO2 (±0.009 eV)

isomer	enthalpy above the lowest of these (eV)
CC#C/C=C(/B(O)O)C1CC1	0.083
CC#C/C=C(\B(O)O)C1CC1	0.000

### C7H14N2O (±0.02 eV)

isomer	enthalpy above the lowest of these (eV)
C[C@H]1CCC[C@]1(N)/C=N/O	2.390
CC(=O)N/C=N/CC(C)C	0.618
CC(=O)N[C@H]1CCCNC1	0.544
NC(=O)[C@H]1CCC[C@@H](N)C1	0.078
NC(=O)[C@H]1CCCC[C@@H]1N	0.000